# Conformers (calculated, gas phase, atoms numbered as in the SMILES, hydrogens last, ±0.004 eV)

## C[C@@]1(CCc2ccnnc2)CCCCC[C@@H](Oc2ccccc2)C1

conformer	shape	relative energy (eV)
1	C1-C2-C3-C4 -69°; C2-C3-C4-C5 -176°; C3-C4-C5-C6 87°; C15-C16-O17-C18 -97°; C16-O17-C18-C19 -163°	0.000
2	C1-C2-C3-C4 -71°; C2-C3-C4-C5 -179°; C3-C4-C5-C6 -93°; C15-C16-O17-C18 -97°; C16-O17-C18-C19 18°	0.028
3	C1-C2-C3-C4 65°; C2-C3-C4-C5 -179°; C3-C4-C5-C6 87°; C15-C16-O17-C18 -85°; C16-O17-C18-C19 -175°	0.125
4	C1-C2-C3-C4 -60°; C2-C3-C4-C5 76°; C3-C4-C5-C6 54°; C15-C16-O17-C18 -162°; C16-O17-C18-C19 -121°	0.126
5	C1-C2-C3-C4 174°; C2-C3-C4-C5 176°; C3-C4-C5-C6 92°; C15-C16-O17-C18 -79°; C16-O17-C18-C19 178°	0.171

## C[C@@]1(CCc2ccnnc2)CCCCC[C@H](Oc2ccccc2)C1

conformer	shape	relative energy (eV)
1	C1-C2-C3-C4 -67°; C2-C3-C4-C5 176°; C3-C4-C5-C6 95°; C15-C16-O17-C18 74°; C16-O17-C18-C19 1°	0.000
2	C1-C2-C3-C4 -51°; C2-C3-C4-C5 -174°; C3-C4-C5-C6 -90°; C15-C16-O17-C18 159°; C16-O17-C18-C19 -11°	0.006
3	C1-C2-C3-C4 -67°; C2-C3-C4-C5 177°; C3-C4-C5-C6 91°; C15-C16-O17-C18 160°; C16-O17-C18-C19 -4°	0.011
4	C1-C2-C3-C4 -50°; C2-C3-C4-C5 -174°; C3-C4-C5-C6 85°; C15-C16-O17-C18 77°; C16-O17-C18-C19 -177°	0.016
5	C1-C2-C3-C4 -49°; C2-C3-C4-C5 -173°; C3-C4-C5-C6 -92°; C15-C16-O17-C18 77°; C16-O17-C18-C19 4°	0.020

## CC(C)(C)N(C[C@@]1(C)CCCC[C@@H]2CNCC[C@H]21)[C@@H]1CS1

conformer	shape	relative energy (eV)
1	C1-C2-N5-C6 58°; C2-N5-C6-C7 121°; N5-C6-C7-C8 -77°; C2-N5-C19-C20 155°	0.000
2	C1-C2-N5-C6 58°; C2-N5-C6-C7 123°; N5-C6-C7-C8 -63°; C2-N5-C19-C20 156°; C12 on C13 equatorial; C7 on C18 equatorial	0.004
3	C1-C2-N5-C6 64°; C2-N5-C6-C7 -130°; N5-C6-C7-C8 -63°; C2-N5-C19-C20 54°; C12 on C13 equatorial; C7 on C18 equatorial	0.194
4	C1-C2-N5-C6 61°; C2-N5-C6-C7 114°; N5-C6-C7-C8 -90°; C2-N5-C19-C20 -94°	0.216
5	C1-C2-N5-C6 62°; C2-N5-C6-C7 122°; N5-C6-C7-C8 -54°; C2-N5-C19-C20 -80°	0.231

## CC1(CN(Cc2nnns2)c2nc(C#N)nc(C(=O)O)n2)CC1

conformer	shape	relative energy (eV)
1	C1-C2-C3-N4 56°; C2-C3-N4-C5 71°; C3-N4-C5-C6 88°; N4-C5-C6-N7 -100°; C3-N4-C11-N12 -171°; hydrogen bond O20-H···N16 2.00 Å	0.000
2	C1-C2-C3-N4 -58°; C2-C3-N4-C5 -76°; C3-N4-C5-C6 97°; N4-C5-C6-N7 -116°; C3-N4-C11-N12 6°	0.040
3	C1-C2-C3-N4 -57°; C2-C3-N4-C5 -77°; C3-N4-C5-C6 -89°; N4-C5-C6-N7 99°; C3-N4-C11-N12 172°	0.113
4	C1-C2-C3-N4 -174°; C2-C3-N4-C5 91°; C3-N4-C5-C6 96°; N4-C5-C6-N7 -46°; C3-N4-C11-N12 -172°; hydrogen bond O20-H···N16 2.00 Å	0.139
5	C1-C2-C3-N4 59°; C2-C3-N4-C5 79°; C3-N4-C5-C6 -112°; N4-C5-C6-N7 60°; C3-N4-C11-N12 -177°; hydrogen bond O20-H···N21 1.99 Å	0.182

## CC1(CN(N)c2cc(S)cc3cnnc(/C=N\O)c23)CCC1

conformer	shape	relative energy (eV)
1	C1-C2-C3-N4 -48°; C2-C3-N4-N5 -61°; C3-N4-N5-H28 73°; C3-N4-C6-C7 10°; C7-C8-S9-H31 177°; hydrogen bond O18-H···N14 1.71 Å	0.000
2	C1-C2-C3-N4 37°; C2-C3-N4-N5 -162°; C3-N4-N5-H28 138°; C3-N4-C6-C7 22°; C7-C8-S9-H31 -13°; hydrogen bond O18-H···N14 1.69 Å	0.030
3	C1-C2-C3-N4 79°; C2-C3-N4-N5 -72°; C3-N4-N5-H28 136°; C3-N4-C6-C7 22°; C7-C8-S9-H31 177°; hydrogen bond O18-H···N14 1.68 Å	0.048
4	C1-C2-C3-N4 63°; C2-C3-N4-N5 131°; C3-N4-N5-H28 47°; C3-N4-C6-C7 -12°; C7-C8-S9-H31 -178°; hydrogen bond O18-H···N14 1.70 Å	0.059
5	C1-C2-C3-N4 -46°; C2-C3-N4-N5 -67°; C3-N4-N5-H28 150°; C3-N4-C6-C7 26°; C7-C8-S9-H31 177°; hydrogen bond N5-H···O18 2.20 Å	0.152

## C[C@]1(CN)CC[C@@H](S[C@@H]2CC[C@@](Cl)(CO)O2)CC1

conformer	shape	relative energy (eV)
1	C1-C2-C3-N4 -61°; C2-C3-N4-H24 -58°; C6-C7-S8-C9 -162°; C7-S8-C9-C10 -174°; C11-C12-C14-O15 60°; C1 on C2 axial; C3 on C2 equatorial; S8 on C7 axial	0.000
2	C1-C2-C3-N4 -59°; C2-C3-N4-H24 79°; C6-C7-S8-C9 -158°; C7-S8-C9-C10 -172°; C11-C12-C14-O15 173°; C1 on C2 axial; C3 on C2 equatorial; S8 on C7 axial	0.112
3	C1-C2-C3-N4 -62°; C2-C3-N4-H24 166°; C6-C7-S8-C9 177°; C7-S8-C9-C10 174°; C11-C12-C14-O15 173°; C1 on C2 axial; C3 on C2 equatorial; S8 on C7 axial	0.123
4	C1-C2-C3-N4 67°; C2-C3-N4-H24 -59°; C6-C7-S8-C9 -164°; C7-S8-C9-C10 -175°; C11-C12-C14-O15 59°	0.157
5	C1-C2-C3-N4 -176°; C2-C3-N4-H24 75°; C6-C7-S8-C9 -63°; C7-S8-C9-C10 -163°; C11-C12-C14-O15 59°	0.204